Acidities, calculated (gas phase, 298.15 K, ±2 kJ/mol):

CN1CCC(N)CC1=O

ion formed,atom,deprotonation enthalpy (kJ/mol)
CN1CCC(N)[CH-]C1=O,C,1554.6
CN1CCC([NH-])CC1=O,N,1609.4

CSc1nc(CO)co1

ion formed,atom,deprotonation enthalpy (kJ/mol)
CSc1nc(C[O-])co1,O,1541.9

NC(=O)Nc1cccs1

ion formed,atom,deprotonation enthalpy (kJ/mol)
NC(=O)[N-]c1cccs1,N,1426.4
[NH-]C(=O)Nc1cccs1,N,1463.2

N#Cc1cnc(O)cn1

ion formed,atom,deprotonation enthalpy (kJ/mol)
N#Cc1cnc([O-])cn1,O,1350.9